**Calculated heats of reaction (gas phase, 298.15 K, machine-learned potential, ±2 kJ/mol)**

reaction: type, reaction enthalpy (kJ/mol), ΔG (kJ/mol)
CC(S)CCC1CC1 + C = CC1CC1 + CCC(C)S: exchange of groups with methane, 12.8, 4.6